Bond lengths and angles of C=C(C)C1(C)OCCO1 (calculated, isolated molecules, atoms numbered as in the SMILES, hydrogens last):

bond,length (Å)
C1=C2,1.333
C2-C3,1.500
C2-C4,1.523
C4-C5,1.508
C4-O6,1.413
O6-C7,1.425
C7-C8,1.535
C8-O9,1.419
O9-C4,1.418

angle,value (degrees)
C1-C2-C3,122.7
C1-C2-C4,121.0
C3-C2-C4,116.2
C2-C4-C5,112.9
C2-C4-O6,111.5
C2-C4-O9,109.6
C5-C4-O6,108.8
C5-C4-O9,108.8
O6-C4-O9,104.9
C4-O6-C7,107.4
O6-C7-C8,104.3
C7-C8-O9,103.5
C8-O9-C4,104.6